**Geometry (computed, isolated molecules, Å, at the energy minimum)**

36
C11H15F3N4O2S
N 1.506 1.859 -1.310
C 1.285 0.492 -0.882
H 0.864 -0.064 -1.720
H 0.858 1.276 3.533
C -1.492 0.245 -1.365
H -1.405 -0.980 2.416
H -0.603 1.272 2.800
S -1.011 2.696 -0.406
F 4.318 -1.207 -1.006
C 0.350 0.371 0.322
H -1.166 -3.446 1.167
C -1.902 -0.315 -2.352
C -0.038 -1.053 0.732
N 0.319 0.853 2.790
O -3.607 -1.556 0.503
H -2.286 -0.806 -3.212
H 0.659 -1.459 1.461
C -1.045 0.899 -0.120
O 2.558 -0.061 -0.526
C 0.303 2.560 -1.695
H -0.062 -1.701 -0.146
N -1.879 0.499 1.005
C 3.120 -0.862 -1.442
F 2.407 -1.984 -1.630
H -2.753 -3.899 0.644
N -2.092 -3.185 0.891
F 3.248 -0.289 -2.636
H 1.999 2.363 -0.584
H -0.138 2.064 -2.557
H -2.859 0.472 0.735
C 0.964 1.135 1.511
H 0.976 2.201 1.277
H 0.552 3.583 -1.965
H 1.997 0.794 1.588
C -1.457 -0.878 1.331
C -2.490 -1.890 0.848
SMILES: C#C[C@@]12N[C@@H](C(N)=O)C[C@@]1(CN)[C@H](OC(F)(F)F)NCS2

36
C11H15F3N4O2S
C -0.059 -1.173 0.842
H 2.455 -0.954 -1.865
N -0.530 1.746 1.957
O 1.625 1.225 1.257
H 1.104 -4.578 -0.816
C -0.222 -3.053 -0.887
F 1.935 3.368 1.822
C -0.990 -2.116 0.043
C 2.413 2.309 1.181
N 0.466 -4.039 -0.260
H -0.471 -1.023 1.839
C -1.845 1.023 -1.543
F 2.617 2.687 -0.091
C -0.099 0.124 0.040
F 3.588 1.992 1.702
C 0.265 1.395 0.813
H 0.262 -0.526 -1.990
H -1.725 -1.456 -1.732
H 0.212 2.233 0.112
H -2.472 2.320 2.451
C 0.797 0.029 -1.222
O -0.266 -2.949 -2.099
N -1.887 -1.269 -0.747
S -2.759 0.522 0.942
H 0.945 1.042 -1.608
H -2.207 2.483 -3.240
H 2.713 -0.106 -0.498
H -0.481 1.010 2.651
N 2.045 -0.690 -0.980
C -1.904 1.992 1.584
H 0.956 -1.554 0.917
H -1.929 2.784 0.835
H -1.565 -2.740 0.729
C -2.028 1.806 -2.441
H 0.635 -3.984 0.727
C -1.593 0.121 -0.425
SMILES: C#C[C@@]12N[C@@H](C(N)=O)C[C@]1(CN)[C@H](OC(F)(F)F)NCS2

47
C16H24N6O
C -1.121 -0.176 0.464
N -3.730 -1.844 1.193
C -0.763 1.977 -1.391
H -2.042 0.219 0.030
C 1.353 0.830 -1.208
H 3.768 0.122 0.992
C -2.445 -1.960 1.529
C 0.299 1.603 -0.358
N -1.070 0.889 -2.362
C 2.749 0.097 0.607
N 2.698 0.839 -0.644
N -3.207 -4.046 1.289
C -1.457 -0.871 1.777
H 3.725 0.831 -2.481
H -0.421 2.668 -3.490
C -2.131 -3.328 1.587
H 1.328 3.491 -0.549
H -1.980 1.095 -2.761
O -0.208 0.872 0.748
C -0.130 1.954 -2.733
H -0.700 -0.888 -0.251
H 1.646 2.640 0.959
H 0.084 3.443 0.714
H -3.515 4.276 -0.468
H -0.693 -4.730 1.562
H -5.065 -3.333 0.811
N -4.124 -3.098 1.066
H -1.876 -0.120 2.449
C 0.172 -2.835 1.785
N -0.894 -3.823 1.955
C -1.816 2.888 -1.043
C 3.646 0.241 -1.572
H 1.963 2.375 -2.593
H 3.366 -0.789 -1.846
H 4.627 0.213 -1.102
H 1.073 -3.223 2.257
C -2.722 3.623 -0.737
C 0.878 2.878 0.230
C 1.299 1.509 -2.587
C -0.232 -1.518 2.445
H 2.082 0.537 1.340
H 1.595 0.838 -3.393
H 0.604 -0.822 2.411
H 0.396 -2.662 0.724
H 2.457 -0.958 0.470
H 0.997 -0.205 -1.317
H -0.460 -1.720 3.492
SMILES: C#C[C@@]12N[C@@H]1C[C@@H](N(C)C)[C@]2(C)OC[C@@H]1CCNc2n[nH]nc21

47
C16H24N6O
H -1.351 -4.437 -0.544
C -1.903 0.963 0.280
C 2.228 1.656 1.789
C 0.880 -3.376 -2.692
C -2.157 2.403 0.027
H -0.739 4.027 -0.067
H -0.568 -0.742 -1.099
N -1.723 1.542 -1.082
C -0.610 0.847 1.085
C -3.808 -0.840 0.594
H -0.239 -2.790 0.894
H 2.380 4.164 2.197
C -1.011 3.201 0.589
O 0.128 -0.331 0.811
N 2.292 -2.434 -3.882
H 1.891 0.652 2.030
C 1.616 3.913 1.463
H -2.535 1.273 -1.628
H -1.431 -2.842 -1.298
H 2.069 3.974 0.461
H 2.018 -1.858 0.041
N -0.072 -4.231 -2.168
C -0.753 -3.654 -1.007
C -0.961 0.758 2.561
N 1.103 2.583 1.755
H -4.573 -1.566 0.717
H -0.688 -4.617 -2.866
H -3.165 2.792 0.021
N 2.387 -1.751 -2.755
H -0.054 0.698 3.155
H -1.280 3.606 1.567
H -1.566 -0.130 2.732
H 0.971 0.116 -1.042
C 0.372 -0.651 -0.548
C 0.126 2.178 0.750
H 2.934 1.986 2.549
N 1.399 -3.428 -3.914
H 2.754 1.615 0.822
C 1.486 -2.338 -1.967
H 0.826 4.657 1.531
H 0.617 2.055 -0.226
C 1.120 -1.977 -0.568
C -2.950 -0.001 0.466
H 2.857 -2.215 -4.681
C 0.273 -3.132 -0.005
H 0.930 -3.958 0.272
H -1.519 1.636 2.880
SMILES: C#C[C@@]12N[C@@H]1C[C@@H](N(C)C)[C@]2(C)OC[C@H]1CCNc2n[nH]nc21

27
C10H14N2O
H 1.386 -0.459 1.699
N -1.384 0.686 -0.707
N 0.376 -2.417 -0.061
C 0.431 1.272 0.798
H -0.332 -3.137 0.012
H -1.943 0.934 -1.511
H -0.811 -1.355 1.317
H 2.374 2.191 0.317
C -2.304 -1.487 -0.820
C 0.612 -2.147 -1.472
C 0.920 -0.175 0.756
H 0.486 1.496 -1.340
H 2.502 3.692 2.222
H -0.311 1.388 1.593
C 1.653 3.037 2.088
C -3.290 -2.177 -0.878
H 0.870 3.077 2.835
C 1.570 2.209 1.048
C -0.250 1.583 -0.530
C -1.057 -0.702 -0.747
H 1.691 -0.255 -0.015
H -0.632 2.603 -0.525
C -0.193 -1.168 0.442
H 0.385 -3.030 -2.069
H 1.644 -1.843 -1.647
O -0.223 -1.049 -1.867
H -4.170 -2.768 -0.936
SMILES: C#C[C@@]12NC[C@H](C=C)C[C@@H]1NCO2

28
C10H16N2
C -1.783 -0.178 0.861
H 0.507 2.463 1.249
C 0.400 -0.037 -0.122
N 1.371 0.767 -0.851
H -1.039 0.953 -1.286
H 0.141 -1.595 -2.421
C 1.333 0.239 -2.252
H -2.001 -0.944 1.603
H 1.406 1.076 -2.944
H 1.762 -3.480 0.441
H -0.854 2.389 0.141
N -1.824 -0.777 -0.501
H 0.281 -1.017 2.542
H -1.140 2.343 1.881
H 1.198 0.490 2.612
H -0.540 -0.235 -3.323
C 0.204 0.065 2.460
C 1.361 -2.509 0.286
C -0.731 -0.086 -1.151
H -1.579 -1.758 -0.425
C -0.371 0.489 1.114
H 2.302 0.672 -0.468
C -0.018 -0.518 -2.412
H -0.437 0.426 3.266
H 2.168 -0.436 -2.447
C 0.909 -1.401 0.124
C -0.470 2.011 1.087
H -2.555 0.589 0.935
SMILES: C#C[C@@]12NCC[C@H]1NCC2(C)C